Isomers, computed (isolated molecules, 298.15 K)

C13H18O (±0.03 eV):

isomer                                               enthalpy above the lowest of these (eV)
C[C@@H]1CCC[C@H](Cc2ccccc2)O1                        0.000
OC[C@@H]1CC[C@@H](Cc2ccccc2)C1                       0.168
COc1ccc(C2CCCCC2)cc1 ((4-methoxyphenyl)cyclohexane)  0.245
CC(C)[C@@H]1C[C@H](c2ccccc2)CO1                      0.258
CO[C@@H]1CCC[C@@H]1Cc1ccccc1                         0.484
C=C(C)[C@@H](CO)CCc1ccccc1                           0.669
C=Cc1cccc(OCC(C)(C)C)c1                              0.709
CC(C)(C)CO/C=C/c1ccccc1                              0.719
Cc1ccc([C@@H](O)CC2CCC2)cc1                          0.818
OC[C@@H](CC1CCC1)c1ccccc1                            0.980
COc1cccc(CCCC2CC2)c1                                 1.367
C=C[C@@H](CC)C[C@H](C=C)c1ccco1                      1.897

C5H7F3O3S2 (±0.02 eV):

isomer                       enthalpy above the lowest of these (eV)
COC(=O)CSSCOC(F)(F)F         0.000
C[S@@](=O)CC(=O)SCOC(F)(F)F  0.992
C[S@@](=O)CC(=S)OCOC(F)(F)F  1.381

C3H7O5P (±0.008 eV):

isomer             enthalpy above the lowest of these (eV)
CO/C=C\OP(=O)(O)O  0.000
CO/C=C/OP(=O)(O)O  0.108

C8H10O2S (±0.009 eV):

isomer                     enthalpy above the lowest of these (eV)
CC#C[C@@H](O)/C=C/C(=O)SC  0.000
CC#C[C@@H](O)/C=C\C(=O)SC  0.041

C3H10O3SSi (±0.016 eV):

isomer               enthalpy above the lowest of these (eV)
CS(=O)(=O)[SiH2]CCO  0.000
COC[SiH2]S(C)(=O)=O  0.739

C10H11NO3 (±0.01 eV):

isomer                           enthalpy above the lowest of these (eV)
N[C@@H]1COC(=O)[C@@H]1Oc1ccccc1  0.000
N[C@@H]1COC(=O)[C@H]1Oc1ccccc1   0.018